**Conformers (calculated, gas phase, atoms numbered as in the SMILES, hydrogens last, machine-learned potential, ±0.4 kJ/mol)**

c1ccc(CCO[SiH2]C2CC2)cc1:

{"conformer": "1", "shape": "C3-C4-C5-C6 87°; C4-C5-C6-O7 63°; C5-C6-O7-Si8 -122°; C6-O7-Si8-C9 47°; O7-Si8-C9-C10 -89°", "relative_energy_kj_per_mol": 0.00}
{"conformer": "2", "shape": "C3-C4-C5-C6 107°; C4-C5-C6-O7 -64°; C5-C6-O7-Si8 115°; C6-O7-Si8-C9 -93°; O7-Si8-C9-C10 -84°", "relative_energy_kj_per_mol": 2.73}
{"conformer": "3", "shape": "C3-C4-C5-C6 -98°; C4-C5-C6-O7 66°; C5-C6-O7-Si8 -107°; C6-O7-Si8-C9 -31°; O7-Si8-C9-C10 160°", "relative_energy_kj_per_mol": 5.41}
{"conformer": "4", "shape": "C3-C4-C5-C6 -91°; C4-C5-C6-O7 67°; C5-C6-O7-Si8 -160°; C6-O7-Si8-C9 98°; O7-Si8-C9-C10 42°", "relative_energy_kj_per_mol": 5.92}
{"conformer": "5", "shape": "C3-C4-C5-C6 94°; C4-C5-C6-O7 -179°; C5-C6-O7-Si8 98°; C6-O7-Si8-C9 -59°; O7-Si8-C9-C10 83°", "relative_energy_kj_per_mol": 6.23}

c1ccc(CCO[SiH2]Cc2ccccc2)cc1:

{"conformer": "1", "shape": "C3-C4-C5-C6 -79°; C4-C5-C6-O7 67°; C5-C6-O7-Si8 -159°; C6-O7-Si8-C9 79°; O7-Si8-C9-C10 -62°", "relative_energy_kj_per_mol": 0.00}
{"conformer": "2", "shape": "C3-C4-C5-C6 -120°; C4-C5-C6-O7 61°; C5-C6-O7-Si8 -107°; C6-O7-Si8-C9 111°; O7-Si8-C9-C10 -179°", "relative_energy_kj_per_mol": 3.35}
{"conformer": "3", "shape": "C3-C4-C5-C6 -80°; C4-C5-C6-O7 -177°; C5-C6-O7-Si8 -151°; C6-O7-Si8-C9 84°; O7-Si8-C9-C10 -54°", "relative_energy_kj_per_mol": 4.58}
{"conformer": "4", "shape": "C3-C4-C5-C6 -65°; C4-C5-C6-O7 -62°; C5-C6-O7-Si8 101°; C6-O7-Si8-C9 51°; O7-Si8-C9-C10 -77°", "relative_energy_kj_per_mol": 6.56}
{"conformer": "5", "shape": "C3-C4-C5-C6 -93°; C4-C5-C6-O7 64°; C5-C6-O7-Si8 96°; C6-O7-Si8-C9 -173°; O7-Si8-C9-C10 61°", "relative_energy_kj_per_mol": 7.21}

c1ccc(CO[SiH2]c2ccccc2)cc1:

{"conformer": "1", "shape": "C3-C4-C5-O6 -123°; C4-C5-O6-Si7 86°; C5-O6-Si7-C8 -52°; O6-Si7-C8-C9 -60°", "relative_energy_kj_per_mol": 0.00}
{"conformer": "2", "shape": "C3-C4-C5-O6 69°; C4-C5-O6-Si7 78°; C5-O6-Si7-C8 -65°; O6-Si7-C8-C9 -48°", "relative_energy_kj_per_mol": 0.28}
{"conformer": "3", "shape": "C3-C4-C5-O6 58°; C4-C5-O6-Si7 61°; C5-O6-Si7-C8 -85°; O6-Si7-C8-C9 -86°", "relative_energy_kj_per_mol": 0.30}
{"conformer": "4", "shape": "C3-C4-C5-O6 -130°; C4-C5-O6-Si7 88°; C5-O6-Si7-C8 -47°; O6-Si7-C8-C9 -65°", "relative_energy_kj_per_mol": 0.33}
{"conformer": "5", "shape": "C3-C4-C5-O6 -111°; C4-C5-O6-Si7 55°; C5-O6-Si7-C8 47°; O6-Si7-C8-C9 -119°", "relative_energy_kj_per_mol": 0.40}

c1ccc(C[SiH2]OCc2cccs2)cc1:

{"conformer": "1", "shape": "C3-C4-C5-Si6 74°; C4-C5-Si6-O7 61°; C5-Si6-O7-C8 -105°; Si6-O7-C8-C9 105°; O7-C8-C9-C10 -121°", "relative_energy_kj_per_mol": 0.00}
{"conformer": "2", "shape": "C3-C4-C5-Si6 -77°; C4-C5-Si6-O7 -59°; C5-Si6-O7-C8 -78°; Si6-O7-C8-C9 90°; O7-C8-C9-C10 -108°", "relative_energy_kj_per_mol": 0.42}
{"conformer": "3", "shape": "C3-C4-C5-Si6 -78°; C4-C5-Si6-O7 -54°; C5-Si6-O7-C8 -84°; Si6-O7-C8-C9 88°; O7-C8-C9-C10 77°", "relative_energy_kj_per_mol": 2.22}
{"conformer": "4", "shape": "C3-C4-C5-Si6 -82°; C4-C5-Si6-O7 -51°; C5-Si6-O7-C8 86°; Si6-O7-C8-C9 -170°; O7-C8-C9-C10 -108°", "relative_energy_kj_per_mol": 2.27}
{"conformer": "5", "shape": "C3-C4-C5-Si6 -101°; C4-C5-Si6-O7 49°; C5-Si6-O7-C8 -81°; Si6-O7-C8-C9 -60°; O7-C8-C9-C10 -61°", "relative_energy_kj_per_mol": 3.38}

c1ccc(C[SiH2]OCc2ccncc2)cc1:

{"conformer": "1", "shape": "C3-C4-C5-Si6 80°; C4-C5-Si6-O7 54°; C5-Si6-O7-C8 -80°; Si6-O7-C8-C9 138°; O7-C8-C9-C10 -173°", "relative_energy_kj_per_mol": 0.00}
{"conformer": "2", "shape": "C3-C4-C5-Si6 78°; C4-C5-Si6-O7 57°; C5-Si6-O7-C8 -156°; Si6-O7-C8-C9 85°; O7-C8-C9-C10 -160°", "relative_energy_kj_per_mol": 1.43}
{"conformer": "3", "shape": "C3-C4-C5-Si6 -100°; C4-C5-Si6-O7 57°; C5-Si6-O7-C8 -154°; Si6-O7-C8-C9 84°; O7-C8-C9-C10 26°", "relative_energy_kj_per_mol": 1.54}
{"conformer": "4", "shape": "C3-C4-C5-Si6 -69°; C4-C5-Si6-O7 -63°; C5-Si6-O7-C8 -66°; Si6-O7-C8-C9 98°; O7-C8-C9-C10 47°", "relative_energy_kj_per_mol": 4.15}

c1ccc([SiH2]OCc2ccncc2)cc1:

{"conformer": "1", "shape": "C3-C4-Si5-O6 -113°; C4-Si5-O6-C7 52°; Si5-O6-C7-C8 -86°; O6-C7-C8-C9 -52°", "relative_energy_kj_per_mol": 0.00}
{"conformer": "2", "shape": "C3-C4-Si5-O6 -76°; C4-Si5-O6-C7 -79°; Si5-O6-C7-C8 64°; O6-C7-C8-C9 -129°", "relative_energy_kj_per_mol": 1.06}
{"conformer": "3", "shape": "C3-C4-Si5-O6 113°; C4-Si5-O6-C7 -55°; Si5-O6-C7-C8 -178°; O6-C7-C8-C9 5°", "relative_energy_kj_per_mol": 3.38}